Calculated isomers (gas phase, 298.15 K)

C5H9NO (±0.3 kcal/mol):

{"isomer": "C/C=C/C(=O)CN", "relative_enthalpy_kcal_per_mol": 0.0}
{"isomer": "CO[C@H](C)CC#N", "relative_enthalpy_kcal_per_mol": 0.7}
{"isomer": "C=CC(=N)CCO", "relative_enthalpy_kcal_per_mol": 7.2}
{"isomer": "C/N=C/C[C@H]1CO1", "relative_enthalpy_kcal_per_mol": 29.3}
{"isomer": "C=CC/C(C)=N/O", "relative_enthalpy_kcal_per_mol": 32.5}

C14H17ClO (±0.3 kcal/mol):

{"isomer": "C=C[C@H](C[C@@H](C=C)c1ccc(Cl)cc1)OC", "relative_enthalpy_kcal_per_mol": 0.0}
{"isomer": "C=C[C@@H](C[C@@H](C=C)OC)c1ccc(Cl)cc1", "relative_enthalpy_kcal_per_mol": 0.9}

C12H10N4O4S2 (±0.9 kcal/mol):

{"isomer": "CS(=O)(=O)c1ccc2c(S(N)(=O)=O)cc3nncnc3c2c1", "relative_enthalpy_kcal_per_mol": 0.0}
{"isomer": "COC(=O)[C@H]1Sc2cc(NS(=O)(=O)c3ccncn3)ncc21", "relative_enthalpy_kcal_per_mol": 2.7}

C17H23NO2S (±0.3 kcal/mol):

{"isomer": "CC(=O)C[C@]1(C(=O)Nc2ccccc2C(C)(C)C)C[C@@H]1S", "relative_enthalpy_kcal_per_mol": 0.0}
{"isomer": "CC(=O)C[C@]1(C(=O)Nc2ccccc2C(C)(C)C)C[C@H]1S", "relative_enthalpy_kcal_per_mol": 3.2}